**Enthalpies of isomers of C7H13NO2, computed (isolated molecules, 298.15 K, ±0.2 kcal/mol)**

isomer: relative enthalpy (kcal/mol)
CO/C(C)=N\CCC(C)=O: 5.4
CO/C(C)=N/CCC(C)=O: 0.0